Vibrations, computed (gas phase, harmonic):

CC/C=N/N, C3H8N2:

Vibrational wavenumbers, cm⁻¹: 130, 206, 212, 290, 356, 418, 637, 758, 798, 919, 921, 1018, 1113, 1121, 1141, 1271, 1293, 1382, 1417, 1427, 1486, 1500, 1511, 1661, 1708, 3017, 3031, 3051, 3054, 3130, 3136, 3459, 3621
Zero-point energy: 3.111 eV
Entropy at 298.15 K (vibrations below 60 cm^-1 counted as 60): 319.9 J/(mol K)
Rotational constants (GHz): 14.546, 2.753, 2.390

CC/C=N\N, C3H8N2:

Vibrational wavenumbers, cm⁻¹: 108, 212, 241, 354, 385, 569, 663, 754, 806, 860, 897, 1020, 1080, 1097, 1151, 1282, 1314, 1350, 1392, 1417, 1503, 1508, 1520, 1662, 1684, 3020, 3047, 3090, 3124, 3133, 3167, 3474, 3627
Zero-point energy: 3.131 eV
Entropy at 298.15 K (vibrations below 60 cm^-1 counted as 60): 316.7 J/(mol K)
Rotational constants (GHz): 9.125, 3.635, 3.009

COC(=O)/C=N/N, C3H6N2O2:

Vibrational wavenumbers, cm⁻¹: 92, 156, 160, 161, 252, 321, 410, 473, 504, 627, 754, 762, 892, 925, 1090, 1161, 1185, 1222, 1250, 1336, 1412, 1484, 1497, 1508, 1648, 1673, 1770, 3065, 3102, 3146, 3181, 3487, 3663
Zero-point energy: 2.751 eV
Entropy at 298.15 K (vibrations below 60 cm^-1 counted as 60): 358.0 J/(mol K)
Rotational constants (GHz): 6.860, 1.479, 1.227

CO/C=N/N, C2H6N2O:

Vibrational wavenumbers, cm⁻¹: 150, 206, 241, 253, 375, 416, 690, 873, 945, 976, 1123, 1187, 1213, 1249, 1312, 1412, 1480, 1493, 1511, 1664, 1719, 3053, 3127, 3128, 3172, 3462, 3600
Zero-point energy: 2.482 eV
Entropy at 298.15 K (vibrations below 60 cm^-1 counted as 60): 315.1 J/(mol K)
Rotational constants (GHz): 17.383, 2.977, 2.594

CO/C=N\N, C2H6N2O:

Vibrational wavenumbers, cm⁻¹: 60, 152, 230, 383, 393, 570, 730, 787, 837, 1046, 1092, 1154, 1186, 1257, 1337, 1383, 1484, 1508, 1515, 1655, 1722, 3034, 3106, 3166, 3192, 3489, 3633
Zero-point energy: 2.486 eV
Entropy at 298.15 K (vibrations below 60 cm^-1 counted as 60): 320.5 J/(mol K)
Rotational constants (GHz): 17.665, 3.045, 2.650

COc1ccc(/C=N/N)cc1, C8H10N2O:

Vibrational wavenumbers, cm⁻¹: 55, 105, 125, 134, 211, 253, 272, 337, 362, 399, 430, 433, 486, 535, 605, 647, 732, 763, 792, 821, 851, 885, 932, 956, 992, 1029, 1083, 1113, 1132, 1183, 1190, 1214, 1253, 1262, 1287, 1335, 1347, 1430, 1454, 1480, 1507, 1518, 1555, 1623, 1657, 1662, 1683, 3022, 3036, 3090, 3159, 3173, 3199, 3214, 3221, 3463, 3625
Zero-point energy: 4.669 eV
Entropy at 298.15 K (vibrations below 60 cm^-1 counted as 60): 416.3 J/(mol K)
Rotational constants (GHz): 4.619, 0.472, 0.430